Electron affinities of radicals, computed (isolated molecules, 298.15 K, from a machine-learned potential, ±0.5 kcal/mol)

{"radical": "Cc1ccc(C[O])nn1", "anion": "Cc1ccc(C[O-])nn1", "electron_affinity_kcal_per_mol": 54.6}
{"radical": "[NH]c1nccc(F)n1", "anion": "[NH-]c1nccc(F)n1", "electron_affinity_kcal_per_mol": 64.0}
{"radical": "O=C[CH]CS", "anion": "O=C[CH-]CS", "electron_affinity_kcal_per_mol": 48.9}
{"radical": "O=CCC[S]", "anion": "O=CCC[S-]", "electron_affinity_kcal_per_mol": 54.5}
{"radical": "C[N]c1nnc(NO)s1", "anion": "C[N-]c1nnc(NO)s1", "electron_affinity_kcal_per_mol": 54.0}
{"radical": "CNc1nnc([N]O)s1", "anion": "CNc1nnc([N-]O)s1", "electron_affinity_kcal_per_mol": 44.7}
{"radical": "CNc1nnc(N[O])s1", "anion": "CNc1nnc(N[O-])s1", "electron_affinity_kcal_per_mol": 35.0}
{"radical": "C=CC[N]C=CF", "anion": "C=CC[N-]C=CF", "electron_affinity_kcal_per_mol": 31.7}